Distorted molecules, calculated positions (Å), displacements from the relaxed shape (Å), forces (kJ/mol/Å, ±0.9) and work on the way back, half of force times distance (kJ/mol). Atoms in the order of the SMILES, hydrogens last

# C#C[C@H](C=C)N/C=C/C(C)C

atom x y z dx dy dz Fx Fy Fz work
C1 -2.883 0.300 -1.476 0.024 -0.106 -0.030 1199.5 703.5 1706.3 48.5
C2 -2.208 0.866 -0.410 0.023 0.067 0.119 -845.4 -590.9 -1202.9 101.1
C3 -1.494 1.296 0.632 -0.111 0.010 0.060 494.0 122.5 302.0 17.7
C4 -1.845 2.572 1.263 0.080 0.039 0.041 -803.8 226.8 -277.7 33.4
C5 -3.159 3.240 0.930 -0.144 0.048 0.090 706.6 -847.8 -348.7 86.9
N6 -0.068 1.479 0.256 -0.059 -0.064 0.080 271.1 75.3 -160.8 16.8
C7 0.867 0.393 -0.068 0.067 -0.087 0.169 -2.9 289.6 -164.0 26.6
C8 0.626 -0.891 -0.029 0.098 -0.067 0.099 -719.2 242.6 207.8 33.1
C9 1.432 -1.931 -0.361 -0.056 0.004 0.098 344.3 -320.6 -503.0 34.9
C10 1.617 -2.844 0.736 -0.112 -0.043 -0.043 137.0 172.6 422.7 20.5
C11 2.885 -1.427 -1.019 0.074 0.029 0.015 -533.0 153.6 26.6 17.3
H12 -3.410 0.095 -2.156 0.088 0.044 0.098 -692.8 -279.8 -909.4 81.2
H13 -1.382 0.543 1.396 -0.040 0.040 0.061 -47.9 -49.6 57.0 -1.7
H14 -1.355 2.890 2.083 -0.027 0.006 0.028 181.7 81.5 236.6 -1.1
H15 -3.622 2.798 0.003 -0.008 -0.055 -0.003 8.3 79.2 128.0 2.4
H16 -3.466 4.002 1.406 -0.136 -0.081 0.043 -212.6 522.0 309.3 0.0
H17 0.094 2.304 -0.405 0.022 -0.054 0.008 -53.4 -166.1 129.5 -4.4
H18 1.801 0.700 -0.661 0.048 -0.114 -0.034 -139.8 16.4 146.1 6.8
H19 -0.568 -1.133 0.285 -0.126 0.009 0.046 319.9 21.7 -57.7 21.4
H20 0.955 -2.548 -1.218 -0.051 0.020 -0.006 47.8 92.7 92.2 0.6
H21 0.744 -3.192 1.272 -0.045 -0.029 0.077 -29.2 -12.3 -27.0 0.2
H22 2.247 -2.273 1.531 0.011 -0.053 -0.019 -127.9 -34.1 -67.4 -0.8
H23 2.324 -3.565 0.614 -0.025 0.099 0.077 132.2 -266.7 -110.6 19.1
H24 2.561 -0.804 -1.895 -0.108 0.067 0.047 72.1 -58.4 69.1 4.2
H25 3.338 -0.842 -0.279 -0.011 -0.003 0.032 105.7 70.7 83.0 -0.6
H26 3.365 -2.267 -1.299 -0.080 0.040 -0.022 187.4 -244.3 -87.0 11.4

Sum of the work: 575.4 kJ/mol. Energy above the relaxed shape: 581.5 kJ/mol

# C=CCOC/C=C\c1ccc(OC)cc1

atom x y z dx dy dz Fx Fy Fz work
C1 0.823 -2.147 0.192 -0.081 -0.001 0.120 51.2 -13.9 -238.1 16.4
C2 -0.166 -3.061 -0.082 -0.071 -0.048 0.009 385.8 174.8 226.7 16.9
C3 -1.187 -2.789 -1.010 0.049 0.009 0.027 -372.0 12.6 -238.6 12.3
O4 -2.508 -2.749 -0.385 -0.029 -0.047 -0.034 3.7 177.1 44.7 5.0
C5 -2.687 -1.416 0.311 -0.070 0.045 -0.022 227.1 -357.3 200.2 18.2
C6 -2.998 -0.374 -0.596 -0.056 -0.004 0.045 48.5 224.5 -174.4 5.7
C7 -2.219 0.684 -0.943 -0.025 -0.018 -0.011 -123.2 42.2 -102.4 -1.7
C8 -0.986 1.111 -0.365 -0.063 0.021 -0.067 295.5 -69.0 393.3 23.2
C9 0.181 1.437 -1.055 0.038 -0.065 0.040 -277.7 122.3 -304.5 15.3
C10 1.395 1.805 -0.513 0.013 -0.029 0.039 107.0 -1.8 -60.4 0.5
C11 1.543 1.741 0.873 -0.017 -0.034 0.045 45.4 -7.5 -57.0 1.5
O12 2.770 2.015 1.443 0.048 -0.058 -0.025 -387.3 -94.1 247.9 9.7
C13 3.748 2.451 0.677 -0.063 -0.027 0.014 278.9 64.5 -122.4 10.5
C14 0.431 1.372 1.706 -0.062 -0.029 0.060 225.0 69.9 -571.1 25.1
C15 -0.726 1.035 1.083 0.002 -0.034 -0.006 -73.3 44.7 -155.1 0.4
H16 0.960 -1.266 -0.521 0.020 -0.047 -0.032 -53.5 -89.7 124.3 0.4
H17 1.769 -2.401 0.703 0.061 -0.065 -0.066 -96.5 7.3 28.9 4.1
H18 -0.098 -3.933 0.527 0.028 -0.009 0.031 -59.1 -76.9 -1.0 0.5
H19 -1.083 -1.856 -1.620 -0.023 0.046 0.021 41.9 -57.8 61.2 1.2
H20 -1.398 -3.599 -1.724 -0.054 0.050 -0.016 70.3 6.8 7.8 1.8
H21 -3.411 -1.672 1.074 0.026 -0.067 0.037 -50.0 30.3 -8.1 1.8
H22 -1.713 -1.315 0.881 -0.003 -0.071 -0.017 -99.5 48.8 -64.5 1.0
H23 -3.851 -0.481 -1.223 -0.006 0.053 -0.003 -73.9 -30.0 -14.5 0.6
H24 -2.556 1.357 -1.775 -0.031 0.015 -0.031 9.1 -86.3 63.9 1.8
H25 -0.097 1.655 -2.156 -0.110 0.103 0.014 124.4 -59.8 140.4 8.9
H26 2.215 2.076 -1.249 0.030 -0.058 -0.042 -104.3 -27.0 133.3 3.6
H27 4.067 1.731 -0.030 -0.036 0.041 0.003 41.4 -94.2 -87.6 2.8
H28 3.635 3.356 0.155 0.061 -0.030 0.049 -113.6 132.0 -86.7 7.6
H29 4.584 2.701 1.281 -0.045 0.023 -0.067 78.3 -25.9 89.8 5.1
H30 0.662 1.429 2.658 0.019 0.042 -0.059 19.9 -10.1 459.7 13.6
H31 -1.486 0.861 1.771 0.066 0.052 0.033 -169.4 -56.7 64.2 6.0

Sum of the work: 219.6 kJ/mol. Energy above the relaxed shape: 216.2 kJ/mol

# COC/C=C\OCC=O

atom x y z dx dy dz Fx Fy Fz work
C1 1.079 2.118 -0.242 -0.028 -0.039 -0.002 59.7 179.5 20.0 4.4
O2 2.266 1.410 -0.500 -0.009 0.003 0.011 1.6 -34.2 -37.4 0.3
C3 2.147 0.064 -0.095 -0.011 -0.006 -0.039 50.8 -12.9 124.1 2.7
C4 1.195 -0.720 -0.914 -0.023 0.010 -0.011 58.7 -33.0 -127.3 0.1
C5 0.021 -1.190 -0.537 -0.005 -0.024 -0.032 7.5 87.5 174.4 3.9
O6 -0.429 -0.967 0.780 -0.004 0.018 0.006 44.3 -44.7 -119.8 0.9
C7 -1.771 -1.273 0.950 0.007 0.007 -0.013 -22.6 -116.8 -9.4 0.4
C8 -2.699 -0.271 0.350 0.018 -0.003 0.000 -114.6 -7.9 8.8 1.0
O9 -2.373 0.670 -0.320 -0.012 0.005 -0.001 10.5 5.6 -4.9 0.0
H10 1.268 3.149 -0.635 -0.005 -0.005 0.003 -30.4 -84.0 22.3 -0.3
H11 0.195 1.709 -0.716 -0.028 -0.010 -0.010 -11.5 -24.8 -2.4 -0.3
H12 0.936 2.232 0.847 0.002 0.008 0.007 -18.2 -25.4 -28.7 0.2
H13 3.150 -0.385 -0.116 -0.012 -0.039 -0.006 -22.1 24.0 -35.1 0.2
H14 1.869 0.039 0.971 0.037 -0.015 -0.017 -20.9 -2.9 -20.8 0.2
H15 1.506 -0.935 -1.947 0.007 -0.005 -0.020 -25.0 11.8 50.6 0.6
H16 -0.633 -1.713 -1.188 0.011 -0.003 -0.026 -55.2 -44.6 -30.5 -0.2
H17 -1.980 -1.335 2.017 -0.021 -0.026 -0.021 4.0 10.4 11.4 0.3
H18 -2.043 -2.300 0.546 -0.003 -0.031 -0.017 23.6 95.0 22.8 1.7
H19 -3.787 -0.483 0.587 -0.001 -0.027 0.028 59.9 17.4 -18.0 0.5

Sum of the work: 16.6 kJ/mol. Energy above the relaxed shape: 17.0 kJ/mol

# N#CCC(=N)c1ccc(C(F)(F)F)cc1

atom x y z dx dy dz Fx Fy Fz work
N1 -1.511 -0.249 -3.509 -0.049 -0.004 0.078 727.0 60.8 -1176.6 63.8
C2 -2.070 -0.296 -2.605 0.000 0.000 0.000 -725.9 -60.3 1176.6 0.0
C3 -2.825 -0.356 -1.354 0.000 0.000 0.000 -1.1 -0.9 -1.0 0.0
C4 -2.032 -0.959 -0.212 0.000 0.000 0.000 -5.6 -1.4 -0.3 0.0
N5 -2.605 -1.889 0.444 0.000 0.000 0.000 1.4 1.7 -0.6 0.0
C6 -0.683 -0.409 0.083 0.000 0.000 0.000 0.2 0.5 -0.2 0.0
C7 -0.369 0.919 -0.201 0.000 0.000 0.000 0.3 2.3 0.6 0.0
C8 0.879 1.437 0.123 0.000 0.000 0.000 -2.6 -2.2 0.0 0.0
C9 1.829 0.616 0.715 0.000 0.000 0.000 3.0 1.8 -0.5 0.0
C10 3.170 1.170 1.103 0.000 0.000 0.000 0.0 -2.1 -2.4 0.0
F11 4.147 0.278 0.907 0.000 0.000 0.000 -1.4 1.3 1.0 0.0
F12 3.202 1.505 2.400 0.000 0.000 0.000 0.0 -0.4 1.3 0.0
F13 3.479 2.265 0.407 0.000 0.000 0.000 0.5 0.8 -0.3 0.0
C14 1.541 -0.719 0.979 0.000 0.000 0.000 1.4 -2.5 1.8 0.0
C15 0.291 -1.225 0.664 0.000 0.000 0.000 -0.7 -5.1 0.8 0.0
H16 -3.140 0.656 -1.095 0.000 0.000 0.000 -0.1 -0.7 0.4 0.0
H17 -3.719 -0.958 -1.489 0.000 0.000 0.000 2.2 1.2 0.6 0.0
H18 -2.025 -2.194 1.224 0.000 0.000 0.000 1.0 -0.6 0.2 0.0
H19 -1.095 1.567 -0.672 0.000 0.000 0.000 0.2 -0.7 0.2 0.0
H20 1.112 2.468 -0.093 0.000 0.000 0.000 0.8 1.5 -0.4 0.0
H21 2.294 -1.360 1.415 0.000 0.000 0.000 -1.0 1.6 -1.0 0.0
H22 0.079 -2.271 0.844 0.000 0.000 0.000 0.6 3.4 0.0 0.0

Sum of the work: 63.8 kJ/mol. Energy above the relaxed shape: 57.4 kJ/mol

# CSCc1cccc(CF)c1

atom x y z dx dy dz Fx Fy Fz work
C1 2.529 1.613 0.275 0.000 0.000 0.000 1.1 -0.3 -1.0 0.0
S2 2.961 0.169 1.256 0.000 0.000 0.000 -0.3 -0.6 0.9 0.0
C3 1.307 -0.290 1.841 0.000 0.000 0.000 1.7 -2.5 0.3 0.0
C4 0.353 -0.623 0.731 0.000 0.000 0.000 11.9 8.7 -0.3 0.0
C5 0.508 -1.790 -0.014 0.000 0.000 0.000 1.8 -1.7 1.7 0.0
C6 -0.365 -2.077 -1.056 0.000 0.000 0.000 -0.9 13.8 0.4 0.0
C7 -1.396 -1.197 -1.366 0.000 0.000 0.000 -13.9 -0.5 -15.4 0.0
C8 -1.559 -0.028 -0.630 0.000 0.000 0.000 92.1 -73.3 171.1 0.0
C9 -2.694 0.847 -0.761 -0.005 -0.054 0.212 28.5 187.5 -716.9 81.1
F10 -2.611 2.076 -0.247 0.000 0.000 0.000 12.0 78.6 175.5 0.0
C11 -0.686 0.252 0.416 0.000 0.000 0.000 47.2 -25.8 6.4 0.0
H12 1.861 1.343 -0.540 0.000 0.000 0.000 -0.4 0.4 -0.7 0.0
H13 3.457 2.004 -0.137 0.000 0.000 0.000 -0.5 -0.4 0.5 0.0
H14 2.066 2.378 0.896 0.000 0.000 0.000 -0.1 0.8 0.4 0.0
H15 1.472 -1.151 2.488 0.000 0.000 0.000 -0.5 0.9 -1.4 0.0
H16 0.911 0.520 2.453 0.000 0.000 0.000 -0.1 0.5 0.9 0.0
H17 1.323 -2.464 0.213 0.000 0.000 0.000 -0.3 0.1 1.2 0.0
H18 -0.241 -2.984 -1.629 0.000 0.000 0.000 -0.6 0.8 -1.9 0.0
H19 -2.069 -1.421 -2.184 0.000 0.000 0.000 -3.0 0.4 2.3 0.0
H20 -3.651 0.441 -0.745 0.000 0.000 0.000 -154.3 -73.4 100.1 0.0
H21 -2.666 1.164 -2.031 0.000 0.000 0.000 -19.3 -109.3 272.5 0.0
H22 -0.815 1.163 0.985 0.000 0.000 0.000 -2.2 -4.8 3.2 0.0

Sum of the work: 81.1 kJ/mol. Energy above the relaxed shape: 96.0 kJ/mol